Geometry, calculated (isolated molecules, Å, at the energy minimum)

21
C7H10N2O2
H -0.346 0.435 2.335
C -0.752 -1.521 1.431
C 1.728 2.314 -0.219
C -0.974 -0.443 2.389
H -1.312 1.099 -2.107
H -1.052 -2.525 1.713
H -0.049 -1.953 -0.528
N -0.081 -1.412 -3.559
N 0.801 -0.117 0.150
H 2.596 1.678 -0.370
C -0.448 -0.696 -2.730
H -1.424 -0.667 3.346
O -1.849 -0.620 1.263
O 0.627 1.841 -0.998
H -1.683 -0.295 -1.086
C 0.239 0.582 -0.742
H 1.472 2.315 0.838
H 1.917 3.321 -0.571
C 0.326 -1.467 0.378
C -0.902 0.196 -1.663
H 1.167 -2.065 0.729

Structure: CO/C(CC#N)=N/C[C@H]1CO1

24
C8H12N2O2
H -0.094 -1.387 -1.708
C -0.086 1.924 -0.308
H -0.278 -2.990 -0.973
C -0.576 -1.366 0.372
C 1.227 1.471 -0.908
H 2.187 3.387 -0.821
N -0.760 -0.165 0.715
H -2.090 1.251 0.022
H -1.051 -1.442 2.960
C 2.424 2.340 -0.634
C -1.133 0.825 -0.279
H 3.263 2.026 -1.247
H 0.091 2.305 0.699
O -0.227 -2.309 1.267
H 2.689 2.253 0.421
O 1.309 0.466 -1.582
H -0.437 2.769 -0.908
H 0.162 -2.737 3.190
C -0.682 -1.982 -1.009
H 0.662 -1.094 2.694
H -1.257 0.419 -1.285
C -2.069 -2.039 -1.468
C -0.107 -1.858 2.616
N -3.168 -2.068 -1.825

Structure: CO/C(CC#N)=N/CCC(C)=O

24
C8H12N2O2
O 0.304 -0.644 -0.843
H -1.097 -1.572 0.825
H 2.645 0.850 -0.477
H 0.574 1.178 -1.795
C 3.265 -1.089 -0.932
H -2.390 0.096 2.195
H -2.546 -0.258 -0.587
H -0.855 0.893 2.620
C 2.584 -0.148 -0.042
C -1.377 0.319 1.857
H 1.526 -0.185 -2.476
C -2.526 0.814 -0.386
O -0.608 2.008 0.365
H -3.489 1.082 0.051
C 0.582 0.113 -2.023
H -0.713 -1.598 2.548
C -1.427 1.140 0.590
H 3.082 -0.132 0.923
C -0.634 -1.009 1.638
H -0.226 -0.116 -2.710
H -2.382 1.365 -1.311
N 0.777 -0.751 1.403
N 3.787 -1.829 -1.650
C 1.145 -0.527 0.215

Structure: CO/C(CC#N)=N\CCC(C)=O

29
C12H14N2O
C -1.461 1.316 -1.461
H -2.777 -0.439 1.023
C -1.331 -1.816 1.806
C -0.223 -1.782 -0.738
H 0.234 -3.201 2.309
C 2.230 1.321 -0.893
H 0.444 1.234 2.553
H -3.039 -0.135 -1.466
H 1.168 -0.020 1.533
H 0.205 -1.773 -1.732
H 1.220 -3.169 0.037
C 1.038 1.054 1.664
H -1.930 1.895 -2.255
C 0.737 1.414 -0.678
H 2.629 0.426 -0.412
O 0.282 1.601 0.583
C -1.356 -1.009 -0.480
H 2.001 1.553 1.771
C -1.899 -1.035 0.806
H -1.771 -1.828 2.793
C -0.204 -2.586 1.535
C 0.349 -2.567 0.260
C -1.951 -0.135 -1.549
H -1.747 1.746 -0.500
H -1.692 -0.529 -2.532
C 2.954 2.483 -0.377
N 3.523 3.396 0.047
H 2.392 1.236 -1.963
N -0.024 1.348 -1.685

Structure: CO/C(CC#N)=N\CCc1ccccc1

27
C11H12N2O2
H -3.701 -2.422 1.726
H -1.441 1.047 0.622
C 0.095 2.353 -2.882
O 0.773 1.112 -2.676
H -3.599 -0.104 0.870
C 1.047 1.289 0.919
C 1.057 0.810 -1.399
H 0.576 -2.412 2.136
H 1.933 -0.864 -2.374
H -1.601 -3.585 2.355
C -1.570 -2.572 1.980
H 0.377 1.880 1.544
C -2.691 -0.618 1.151
H -0.034 2.433 -3.955
C -1.471 0.043 1.018
C -0.300 -0.617 1.382
C -2.750 -1.919 1.629
N 4.080 -0.316 -0.143
C 1.769 -0.529 -1.353
H 0.692 3.177 -2.499
H 2.077 1.566 1.133
O 0.951 -0.074 1.296
H -0.866 2.347 -2.374
C -0.349 -1.927 1.858
H 1.153 -1.263 -0.836
N 0.738 1.590 -0.457
C 3.057 -0.426 -0.670

Structure: CO/C(CC#N)=N/COc1ccccc1

27
C11H12N2O2
O 0.974 0.073 -1.863
H -3.396 -2.344 1.427
C -0.191 -0.524 -1.358
C -0.886 -1.775 0.459
H -2.810 -3.723 0.451
C 1.272 3.053 0.288
N 0.066 -1.141 -0.077
H -0.996 0.213 -1.280
C 1.385 1.242 -1.289
C -1.418 -1.812 2.872
C 2.368 3.660 -0.306
H -0.919 -3.503 1.758
H -0.475 -1.273 -2.095
C -0.657 -2.445 1.793
C 2.492 1.843 -1.887
H 0.404 -2.358 2.006
H 3.835 3.504 -1.870
H -3.972 -2.576 -0.234
H 2.950 1.355 -2.735
H 0.793 3.513 1.141
O -2.100 -1.853 -0.135
H 2.746 4.598 0.075
N -2.036 -1.308 3.708
C 2.978 3.044 -1.397
H -0.060 1.376 0.309
C 0.774 1.841 -0.191
C -3.121 -2.679 0.429

Structure: CO/C(CC#N)=N\COc1ccccc1